Torsional energies (calculated, isolated molecules, the rest relaxed at each angle, atoms numbered as in the SMILES, hydrogens last, machine-learned potential, ±0.4 kJ/mol)

NS(=O)(=O)CF:

N1-S2-C5-F6 angle (degrees): relative energy (kJ/mol)
-165: 8.0
-150: 12.8
-135: 17.3
-120: 17.9
-105: 13.8
-90: 7.3
-75: 1.9
-60: 0.0
-45: 2.8
-30: 9.2
-15: 15.7
0: 18.5
15: 15.7
30: 9.2
45: 2.8
60: 0.0
75: 1.9
90: 7.3
105: 13.8
120: 17.9
135: 17.3
150: 12.8
165: 8.0
180: 6.1

C[C@@H](Br)N=O:

C1-C2-N4-O5 angle (degrees): relative energy (kJ/mol)
-165: 7.4
-150: 3.5
-135: 0.7
-120: 0.0
-105: 1.3
-90: 4.0
-75: 7.0
-60: 8.6
-45: 8.1
-30: 5.9
-15: 3.8
0: 3.5
15: 5.2
30: 7.9
45: 9.4
60: 8.8
75: 6.6
90: 4.4
105: 2.5
120: 1.5
135: 1.8
150: 4.0
165: 7.6
180: 9.5